Computed heats of reaction (isolated molecules, 298.15 K, machine-learned potential, ±3 kJ/mol)

reaction: type | heat of reaction (kJ/mol) | Gibbs energy of reaction (kJ/mol) | log10 K
Fc1cnc(S)cn1 + O[N+](=O)[O-] = O=[N+]([O-])c1nc(F)cnc1S + O: nitration of the aromatic ring with nitric acid | -93.3 | -86.7 | 15.2
Fc1cnc(S)cn1 + ClCl = Fc1cnc(S)c(Cl)n1 + Cl: chlorination of the aromatic ring | -123.0 | -119.6 | 21.0
Fc1cnc(S)cn1 + ClCl = Fc1ncc(S)nc1Cl + Cl: chlorination of the aromatic ring | -116.0 | -113.9 | 20.0
Fc1cnc(S)cn1 + O[N+](=O)[O-] = O=[N+]([O-])c1nc(S)cnc1F + O: nitration of the aromatic ring with nitric acid | -86.2 | -81.3 | 14.2
N#Cc1cnc(Br)cn1 + Cl = N#Cc1cnc(Cl)cn1 + Br: exchange of bromine for chlorine | 2.3 | 2.4 | -0.4
N#Cc1cnc(Br)cn1 + O[N+](=O)[O-] = N#Cc1ncc(Br)nc1[N+](=O)[O-] + O: nitration of the aromatic ring with nitric acid | -79.4 | -74.3 | 13.0
N#Cc1cnc(Br)cn1 + O[N+](=O)[O-] = N#Cc1cnc(Br)c([N+](=O)[O-])n1 + O: nitration of the aromatic ring with nitric acid | -79.9 | -75.5 | 13.2
N#Cc1cnc(Br)cn1 + O = NC(=O)c1cnc(Br)cn1: addition of water to the C≡N bond | -105.6 | -58.1 | 10.2
N#Cc1cnc(Br)cn1 + ClCl = N#Cc1ncc(Br)nc1Cl + Cl: chlorination of the aromatic ring | -115.2 | -113.0 | 19.8
N#Cc1cnc(Br)cn1 + ClCl = N#Cc1cnc(Br)c(Cl)n1 + Cl: chlorination of the aromatic ring | -113.1 | -110.8 | 19.4
N#Cc1cnc(C(=O)O)cn1 + O = NC(=O)c1cnc(C(=O)O)cn1: addition of water to the C≡N bond | -110.3 | -62.5 | 11.0
N#Cc1cnc(C(=O)O)cn1 + O[N+](=O)[O-] = N#Cc1cnc(C(=O)O)c([N+](=O)[O-])n1 + O: nitration of the aromatic ring with nitric acid | -71.5 | -66.1 | 11.6
N#Cc1cnc(C(=O)O)cn1 + O[N+](=O)[O-] = N#Cc1ncc(C(=O)O)nc1[N+](=O)[O-] + O: nitration of the aromatic ring with nitric acid | -77.1 | -71.9 | 12.6
N#Cc1cnc(C(=O)O)cn1 + CO = COC(=O)c1cnc(C#N)cn1 + O: esterification with methanol | -17.3 | -13.7 | 2.4
N#Cc1cnc(C(=O)O)cn1 + C = C#N + Cc1cnc(C(=O)O)cn1: exchange of groups with methane | 0.5 | -2.9 | 0.5
N#Cc1cnc(C(=O)O)cn1 = N#Cc1cnccn1 + O=C=O: loss of carbon dioxide | -29.2 | -74.6 | 13.1
N#Cc1cnc(C(=O)O)cn1 + CN = CNC(=O)c1cnc(C#N)cn1 + O: condensation of the acid with methylamine | -49.5 | -48.1 | 8.4
N#Cc1cnc(C=O)cn1 + O[N+](=O)[O-] = N#Cc1ncc(C=O)nc1[N+](=O)[O-] + O: nitration of the aromatic ring with nitric acid | -79.8 | -74.9 | 13.1
N#Cc1cnc(C=O)cn1 + ClCl = N#Cc1ncc(C=O)nc1Cl + Cl: chlorination of the aromatic ring | -115.3 | -113.3 | 19.8
N#Cc1cnc(C=O)cn1 + OO = N#Cc1cnc(C(=O)O)cn1 + O: oxidation of the C(=O)-H group with hydrogen peroxide | -362.1 | -355.0 | 62.2
N#Cc1cnc(C=O)cn1 + ClCl = N#Cc1cnc(C=O)c(Cl)n1 + Cl: chlorination of the aromatic ring | -104.3 | -102.3 | 17.9
N#Cc1cnc(C=O)cn1 + O = NC(=O)c1cnc(C=O)cn1: addition of water to the C≡N bond | -107.3 | -59.6 | 10.4
N#Cc1cnc(C=O)cn1 + NO = N#Cc1cnc(C=NO)cn1 + O: oxime formation | -64.5 | -58.5 | 10.3